**Geometry (computed, isolated molecules, Å, at the energy minimum)**

COC(=O)[C@]1(C(=O)N[C@@H]2CCCCNC2)C[C@@H]2C[C@@H](SC)C[C@H]2C1, C18H30N2O3S:

Rotational constants (GHz): 0.312, 0.122, 0.100

54
COC(=O)[C@]1(C(=O)N[C@@H]2CCCCNC2)C[C@@H]2C[C@@H](SC)C[C@H]2C1
H -2.5215 -3.6782 5.8453
C -0.9574 1.0381 -0.1448
C -0.1447 0.4269 1.0494
C -0.7066 0.1568 -1.3818
C 1.0277 -0.6025 -2.9382
H 1.2186 0.8734 -1.4645
H -2.3164 -0.9893 1.0302
H -0.5123 -0.3264 4.1485
H 4.7686 -2.1549 -1.6273
H 3.8752 -2.2179 -3.1222
H 2.6401 -0.5566 -4.3766
H 0.5326 -2.3117 -1.7808
H -0.0838 4.3310 -2.2357
H 3.4501 1.5385 -2.9112
C 3.9363 -1.6969 -2.1637
C -2.6660 -0.6121 3.7476
C -2.2150 -2.6965 5.4930
H -3.0798 0.7061 -0.5672
C 2.1830 0.1127 -3.6392
H -1.1776 -2.7459 5.1687
H 2.5056 -1.1746 -0.6236
N 0.5196 0.3088 -1.9285
H -1.8170 4.7656 -2.2514
H -1.2992 1.4026 2.5639
H 5.0376 -0.1851 -3.2062
S -3.3055 -2.2586 4.1303
H -2.7692 1.9874 0.6171
C -1.1709 0.3867 2.1665
C 4.3010 -0.2317 -2.3936
O -1.5323 -0.6403 -1.7923
C -2.4572 1.0000 0.2726
H 4.7821 0.1645 -1.4980
C -3.4760 -0.0234 2.5493
H 2.6818 -2.8940 -0.8999
H -0.8785 -1.5882 2.9626
H 1.5903 -2.6595 -3.1345
C -2.4484 0.0222 1.4319
H -3.8159 0.9846 2.7959
H 0.2239 -0.7725 -3.6554
H -4.3552 -0.6239 2.3192
C -0.4900 2.4399 -0.4783
C 1.4069 -1.9485 -2.3231
H 0.7445 1.0186 1.2544
O -1.3986 3.0891 -1.2188
H 0.1661 -0.5900 0.7966
H -2.3130 -1.9817 6.3086
H -2.8081 0.0041 4.6361
H 1.7723 0.9647 -4.1810
H -0.8245 5.0386 -0.7912
N 3.1390 0.6134 -2.6567
C -1.1685 -0.5979 3.3225
O 0.5747 2.9196 -0.1706
C -0.9967 4.3936 -1.6488
C 2.6284 -1.9286 -1.4054

COC(=O)[C@]1(C(=O)N[C@@H]2CCCCNC2)C[C@H]2C[C@@H](SC)C[C@@H]2C1, C18H30N2O3S:

Rotational constants (GHz): 0.496, 0.098, 0.093

54
COC(=O)[C@]1(C(=O)N[C@@H]2CCCCNC2)C[C@H]2C[C@@H](SC)C[C@@H]2C1
H 8.2322 -0.9802 -0.3258
C -3.9375 2.1113 -0.5920
N -3.7873 -0.6379 -1.4639
H 4.2439 0.0068 2.2903
H -2.4057 -0.8274 -3.0031
C -0.1200 0.9255 -0.5582
O -1.4187 -0.7845 1.6689
H -6.0651 1.7396 -0.7175
C 7.3971 -0.9838 0.3704
C 0.5072 0.2135 0.6617
C 4.7276 -1.5158 0.7972
H -3.0973 -1.6031 2.4253
H 4.9965 0.6772 0.8393
H -3.0306 0.1784 2.5544
H 7.6301 -1.6477 1.2011
C 1.8008 0.9455 1.1210
C -5.1241 -0.0872 -1.2460
H 1.8195 0.9916 2.2099
H -4.2367 3.0905 -0.2161
C -3.0181 -0.0446 -2.5552
H 1.0239 -1.2601 -0.8719
N -1.3273 0.4553 -0.9326
H -3.8613 -1.6347 -1.5999
S 5.9550 -1.5776 -0.5268
H 0.2369 -1.9871 0.5299
C 0.9502 -1.2297 0.2173
H 3.4052 -3.2745 0.6591
C -0.5178 0.2160 1.7832
O 0.4705 1.8048 -1.1624
H 1.8259 1.9567 0.7267
H -1.8148 -0.2202 -0.3634
H -2.0281 2.9666 -1.1381
H -3.6519 0.3697 -3.3471
C 2.3339 -1.3477 0.8247
H 3.4192 -2.2642 -0.7866
H 2.2339 -1.4939 1.9087
H 7.2420 0.0279 0.7399
H -5.8405 -0.4368 -2.0007
O -0.5709 1.0325 2.6655
C -2.0801 1.0396 -2.0253
H -3.5981 1.5376 0.2745
C 2.9043 0.0419 0.6047
C -2.7872 2.3169 -1.5756
H 5.1568 -2.0381 1.6531
C -2.4679 -0.7478 2.6435
H -3.1722 2.8318 -2.4610
C 4.2951 -0.0726 1.2013
H 2.9989 0.1848 -0.4787
H -1.3667 1.3051 -2.8063
C -5.1524 1.4395 -1.2343
H -5.4664 -0.4616 -0.2795
H -5.2510 1.8142 -2.2558
C 3.4424 -2.2457 0.3065
H -2.0535 -0.8161 3.6456

O=[N+]([O-])[C@@]12CN[C@@H](Cl)C[C@@]1(C(F)(F)F)Nc1[nH]nnc12, C8H8ClF3N6O2:

Rotational constants (GHz): 0.521, 0.304, 0.238

28
O=[N+]([O-])[C@@]12CN[C@@H](Cl)C[C@@]1(C(F)(F)F)Nc1[nH]nnc12
Cl 3.1589 2.2725 1.2240
H 0.9693 3.2305 -0.1052
C -1.7898 -0.5397 -0.1922
O -0.4929 0.0423 2.4551
H 1.6002 0.0795 1.6857
N 0.0554 -1.8870 0.4087
H -0.2758 1.6257 -1.6435
C 1.7609 0.0508 0.6127
H -1.2219 2.4416 -0.3927
N -0.9477 0.7833 1.5942
H 2.5006 1.4924 -0.8403
C -0.3987 1.7560 -0.5685
N 0.7738 2.2725 0.1448
H 0.2394 -1.9949 1.3994
H 2.6488 -0.5430 0.4087
N -2.3741 -2.5866 0.0139
H -2.4669 -3.5780 0.1447
N -3.1086 -0.6112 -0.4870
N -3.4698 -1.8582 -0.3703
C 0.5285 -0.5477 -0.0585
C -0.6923 0.4293 0.0853
F -0.0950 -1.3932 -2.2481
F 1.9086 -1.7259 -1.5557
C 1.9884 1.4876 0.1185
O -1.6890 1.7170 1.7983
C 0.8986 -0.8576 -1.5457
C -1.3230 -1.7748 0.1455
F 1.3142 0.2167 -2.2318

O=[N+]([O-])[C@@]12CN[C@H](Cl)C[C@]1(C(F)(F)F)Nc1[nH]nnc12, C8H8ClF3N6O2:

Rotational constants (GHz): 0.420, 0.308, 0.260

28
O=[N+]([O-])[C@@]12CN[C@H](Cl)C[C@]1(C(F)(F)F)Nc1[nH]nnc12
C 2.0142 0.5232 0.5066
N 0.0833 1.8650 -1.1844
C -0.4329 0.5611 -0.5572
F 2.0404 1.8462 0.6717
N -3.3923 1.2316 1.4149
O 0.8078 1.7497 -2.1631
C 0.5868 -0.0307 0.5306
H -2.5842 0.9498 3.2865
H -1.4765 -1.1246 -1.3571
F 2.7121 -0.0095 1.5176
N -2.9054 1.1528 0.2126
H 2.0637 -2.1062 -1.1469
F 2.6607 0.2359 -0.6182
H 0.5971 0.9244 2.4149
C -1.2558 0.7093 1.6253
Cl 0.4036 -3.7461 -1.1730
N 0.0353 0.2640 1.8920
H 1.2507 -1.9984 1.1137
C 0.5967 -1.5560 0.3663
H -0.4154 -1.8918 0.5907
N 0.4597 -1.2144 -2.0755
N -2.3855 0.9443 2.3025
H -1.0828 0.0901 -2.5566
C 0.9894 -2.0236 -1.0354
C -0.6942 -0.4445 -1.6939
O -0.2494 2.9138 -0.6717
H 1.1625 -0.6569 -2.5339
C -1.5897 0.8414 0.3210

C1CC[C@@]23CCNCC[C@@H]2CSC[C@H]3NC1, C13H24N2S:

Rotational constants (GHz): 0.628, 0.493, 0.326

40
C1CC[C@@]23CCNCC[C@@H]2CSC[C@H]3NC1
H -1.4233 -1.7938 -2.9963
C -1.0467 -2.1964 -0.9299
H 2.4066 0.7575 3.0180
H 1.0503 -1.4122 3.1537
H 1.0259 -2.3711 1.6742
N 2.4259 -0.8506 1.6242
H -3.2114 -0.2122 -2.7958
H 0.4305 -0.9356 -1.8365
H 1.1277 2.0533 1.6141
N -1.7157 0.6003 -1.6115
H -0.9720 2.1845 1.2925
C 1.2877 0.8624 -0.1906
C -0.0164 -0.4880 1.5550
C 0.0453 -0.0525 0.0803
H -2.7672 -2.5773 -2.1743
H 3.7295 0.7192 1.8607
C -1.9935 -1.8134 -2.0644
H -2.2759 2.5612 0.1730
C -2.6721 -0.4651 -1.8824
C 0.1802 -1.2819 -0.8314
H -2.0614 0.1807 0.4042
C -1.2768 2.1315 0.2482
H -1.5922 -2.2179 0.0188
H -0.7086 -3.2199 -1.1021
H -0.0949 0.3993 2.1872
H -0.9404 -1.0463 1.7243
H -2.0860 1.4935 -1.9053
H 1.9089 2.4327 -1.5346
C 1.1325 -1.3548 2.0578
H 0.6107 1.4040 -2.1684
C 0.9968 1.8945 -1.2770
C 1.8941 1.5250 1.0487
C 2.6593 0.5458 1.9687
H 2.5862 2.2985 0.7100
H 1.0440 -1.8464 -0.4782
S -0.1899 3.1699 -0.7665
H -3.4172 -0.5428 -1.0745
C -1.2999 0.6798 -0.2140
H 2.0598 0.2066 -0.5981
H 3.1596 -1.4219 2.0180

O=C(O)[C@@H](O)c1ccn(CC[N+](=O)[O-])c1, C8H10N2O5:

Rotational constants (GHz): 1.133, 0.310, 0.293

25
O=C(O)[C@@H](O)c1ccn(CC[N+](=O)[O-])c1
O -2.5228 2.7390 1.4629
O -0.4724 3.5301 1.0111
H -0.2131 -3.2280 -2.5096
H 0.0738 1.9062 2.9333
H -2.4410 1.0834 2.6532
O 1.6445 -1.4909 -3.2664
H 0.2594 -3.0696 -0.1080
H -1.1594 -1.8686 -1.8366
C -0.6229 1.4768 2.2069
C 1.6561 -0.0628 -0.2886
N 0.7349 -1.0571 -0.0740
H -1.0020 -1.2508 1.1664
N 0.4542 -1.3360 -3.0338
H -1.0041 4.2077 0.5745
C -0.1636 -2.2545 -2.0260
C 1.3173 1.0120 0.4942
C -1.3237 2.6371 1.5247
H 2.4655 -0.2066 -0.9829
C 0.1377 0.6570 1.2052
C -0.1988 -0.6197 0.8303
C 0.6858 -2.3175 -0.7703
O -1.5832 0.6997 2.8749
H 1.6974 -2.6210 -1.0284
H 1.8493 1.9454 0.5501
O -0.2690 -0.5115 -3.5630